Calculated electron affinities of radicals (isolated molecules, 298.15 K, machine-learned potential, ±0.02 eV)

radical	anion	electron affinity (eV)
[O]N1CCOC(C(F)(F)F)C1	[O-]N1CCOC(C(F)(F)F)C1	1.129